Bonds broken and formed, calculated (gas phase, 298.15 K, bond dissociation enthalpies in kJ/mol, machine-learned potential, ±1.9 kJ/mol)

COC(C)(O)CO + chlorine (ClCl) → OCCl + COC(C)(O)Cl; broken C-C in COC(C)(O)CO 367.3, Cl-Cl in chlorine (ClCl) 242.0; formed C-Cl in OCCl 348.1, C-Cl in COC(C)(O)Cl 355.4; ΔH 609.3 - 703.5 = -94.2 kJ/mol

N#CC=CCOO + hydrogen ([H][H]) → hydrogen peroxide (OO) + CC=CC#N; broken O-C in N#CC=CCOO 217.9, H-H in hydrogen ([H][H]) 435.4; formed O-H in hydrogen peroxide (OO) 363.8, C-H in CC=CC#N 358.6; ΔH 653.3 - 722.4 = -69.1 kJ/mol

SN1CCC(Cl)C1 + ammonia (N) → NS + ClC1CCNC1; broken S-N in SN1CCC(Cl)C1 245.7, N-H in ammonia (N) 448.6; formed S-N in NS 278.6, N-H in ClC1CCNC1 382.0; ΔH 694.3 - 660.6 = 33.7 kJ/mol

CSC=CCS + methane (C) → CSC=CCSC + hydrogen ([H][H]); broken S-H in CSC=CCS 366.7, C-H in methane (C) 438.0; formed S-C in CSC=CCSC 314.1, H-H in hydrogen ([H][H]) 435.4; ΔH 804.7 - 749.5 = 55.2 kJ/mol